**Calculated tautomers (gas phase, 298.15 K, machine-learned potential, ±2 kJ/mol)**

| tautomer A | tautomer B | ΔH (A to B) (kJ/mol) | ΔG (A to B) (kJ/mol) |
| --- | --- | --- | --- |
| CC(=O)CC(O)CC(N)=O | CC(O)=CC(O)C=C(N)O | 145.7 | 146.3 |
| CC(=O)CC(O)CC(N)=O | CC(=O)CC(O)CC(=N)O | 52.0 | 53.6 |
| CC(=O)CC(O)CC(N)=O | C=C(O)CC(O)CC(=N)O | 103.8 | 108.5 |
| CC(=O)CC(O)CC(N)=O | CC(O)=CC(O)CC(N)=O | 39.7 | 42.3 |
| O=C1OC(CO)CC1C(F)(F)F | OCC1CC(C(F)(F)F)=C(O)O1 | 83.6 | 83.2 |
| CC(=O)CC(=O)NCc1ccc(C#N)cc1 | C=C(O)CC(O)=NCc1ccc(C#N)cc1 | 105.8 | 107.9 |
| CC(=O)CC(=O)NCc1ccc(C#N)cc1 | C=C(O)CC(=O)NCc1ccc(C#N)cc1 | 46.0 | 49.5 |
| CC(=O)CC(=O)NCc1ccc(C#N)cc1 | CC(O)=CC(=O)NCc1ccc(C#N)cc1 | -3.6 | -0.1 |
| CC(=O)CC(=O)NCc1ccc(C#N)cc1 | CC(=O)C=C(O)NCc1ccc(C#N)cc1 | 22.4 | 24.2 |